**Bonds broken and formed (computed, isolated molecules, 298.15 K, bond dissociation enthalpies in kJ/mol, machine-learned potential, ±2 kJ/mol)**

Oc1ccccc1C1CC1 + hydrogen chloride, Cl -> Oc1cc(Cl)ccc1C1CC1 + hydrogen, [H][H]; broken C-H in Oc1ccccc1C1CC1 472, Cl-H in hydrogen chloride, Cl 431; formed C-Cl in Oc1cc(Cl)ccc1C1CC1 406, H-H in hydrogen, [H][H] 435; ΔH 903 - 841 = 62 kJ/mol